Calculated geometry (isolated molecules, Å, at the energy minimum):

39
C12H18N4O4S
C -2.0644 3.5291 0.0512
H 2.2885 -5.0787 0.5322
H -0.2807 3.1690 -2.0032
H -0.9617 -6.0361 -1.1314
C -0.2212 4.9450 0.9797
H 0.7318 -5.6966 -1.4509
H -2.4087 3.2994 1.0585
H -0.5520 4.7353 1.9965
C 0.2829 -5.8651 0.6452
C 0.6278 -3.2500 -0.3219
N -0.5638 5.2255 -1.9590
H -2.3294 2.6983 -0.6006
C 0.1369 2.5021 0.5553
C -0.0002 3.9868 -1.3467
H 0.8487 5.1553 0.9941
S 1.2872 2.4678 1.8186
C -0.5513 3.7596 0.0742
O 0.0561 6.2663 -1.7951
C 1.3798 -4.9350 1.1306
H -0.5820 -5.7718 1.3039
O 0.9641 -3.5768 1.0286
H 1.5368 -3.3709 -0.9286
H -0.7305 5.8433 0.6369
H 1.5225 -1.5401 1.2179
H -0.6773 0.9218 -0.7219
O -0.6164 -1.3306 -1.0774
H -1.2987 -3.8089 -0.5184
N -0.3943 -4.0493 -0.9026
H 0.6299 -6.8990 0.6834
C 0.2267 -1.7727 -0.3268
H 1.0766 4.1239 -1.3226
C -0.1009 -5.4728 -0.7778
N 0.9403 -1.0328 0.5693
N 1.5717 0.8531 1.7396
H -2.5855 4.4173 -0.3015
C -0.0161 1.2286 0.0697
C 0.8255 0.3351 0.7838
H 1.6252 -5.0992 2.1767
O -1.6238 5.1241 -2.5595

Structure: CC(C)(C[N+](=O)[O-])c1cc(NC(=O)[C@@H]2NCCCO2)ns1